**Computed reaction thermochemistry (isolated molecules, 298.15 K, ±0.02 to 0.05 eV)**

reaction: type; heat of reaction (eV)
COC1CC([N+](=O)[O-])CCC1=O + CO (methanol) ⇌ COC1CC([N+](=O)[O-])CCC1(O)OC: addition of methanol to the carbonyl group; -0.572
COC1CC([N+](=O)[O-])CCC1=O + ClCl (chlorine) ⇌ O=C1CCC([N+](=O)[O-])CC1OCCl + Cl (hydrogen chloride): chlorination of a saturated carbon; -1.349
COC1CC([N+](=O)[O-])CCC1=O + O (water) ⇌ COC1CC([N+](=O)[O-])CCC1(O)O: hydration of the carbonyl group; -0.431
COC1CC([N+](=O)[O-])CCC1=O + C#N (hydrogen cyanide) ⇌ COC1CC([N+](=O)[O-])CCC1(O)C#N: addition of hydrogen cyanide to the carbonyl group; -0.659
C=Cc1cncc(C2CC2)c1 + ClCl (chlorine) ⇌ C=Cc1cncc(C2CC2Cl)c1 + Cl (hydrogen chloride): chlorination of a saturated carbon; -1.172
C=Cc1cncc(C2CC2)c1 + Cl (hydrogen chloride) ⇌ CC(Cl)c1cncc(C2CC2)c1: addition of hydrogen chloride to the C=C bond; -0.597
C=Cc1cncc(C2CC2)c1 + [H][H] (hydrogen) ⇌ C=Cc1cncc(C(C)C)c1: opening of the three-membered ring with hydrogen; -1.590
C=Cc1cncc(C2CC2)c1 + ClCl (chlorine) ⇌ C=Cc1cncc(C2(Cl)CC2)c1 + Cl (hydrogen chloride): chlorination of a saturated carbon; -1.203
CCOC1(Cl)CCC2(O)N([Si](C)(C)CBr)CN(C(N)=O)C12C ⇌ CCOC1(Cl)CC=C2N([Si](C)(C)CBr)CN(C(N)=O)C21C + O (water): loss of water; 0.669
CCOC1(Cl)CCC2(O)N([Si](C)(C)CBr)CN(C(N)=O)C12C + Cl (hydrogen chloride) ⇌ CCOC1(Cl)CCC2(O)N([Si](C)(C)CCl)CN(C(N)=O)C12C + Br (hydrogen bromide): exchange of bromine for chlorine; 0.203
CCOC1(Cl)CCC2(O)N([Si](C)(C)CBr)CN(C(N)=O)C12C ⇌ CCOC1=CCC2(O)N([Si](C)(C)CBr)CN(C(N)=O)C12C + Cl (hydrogen chloride): loss of hydrogen chloride; 0.592
CCOC1(Cl)CCC2(O)N([Si](C)(C)CBr)CN(C(N)=O)C12C + O (water) ⇌ CCOC1(Cl)CCC2(O)N([Si](C)(C)CBr)CN(C(=O)O)C12C + N (ammonia): hydrolysis of the C(=O)-N bond; 0.088
CC(=O)CC(O)C(F)F + C (methane) ⇌ CC=O (acetaldehyde) + CCC(O)C(F)F: exchange of groups with methane; 0.458
CC(=O)CC(O)C(F)F + ClCl (chlorine) ⇌ O=C(CCl)CC(O)C(F)F + Cl (hydrogen chloride): chlorination of a saturated carbon; -1.035
CC(=O)CC(O)C(F)F + CN (methylamine) ⇌ CN=C(C)CC(O)C(F)F + O (water): imine formation with methylamine; -0.050
CC(=O)CC(O)C(F)F ⇌ CC(=O)CC=C(F)F + O (water): loss of water; 0.768